**Bond dissociation enthalpies, calculated (gas phase, 298.15 K, ±0.4 kcal/mol)**

O=C(O)CCO[SiH3]:

bond: radicals formed, bond dissociation enthalpy (kcal/mol)
- C-O: O=[C]CCO[SiH3] + hydroxyl radical ([OH]), 110.0
- C-C: O=[C]O + [CH2]CO[SiH3], 93.7
- C-C: [CH2]C(=O)O + [CH2]O[SiH3], 84.0
- C-O: [CH2]CC(=O)O + [O][SiH3], 96.3
- O-Si: [O]CCC(=O)O + [SiH3], 112.6
- O-H: [O]C(=O)CCO[SiH3] + hydrogen atom ([H]), 110.0
- C-H: O=C(O)[CH]CO[SiH3] + hydrogen atom ([H]), 95.7
- C-H: O=C(O)C[CH]O[SiH3] + hydrogen atom ([H]), 96.5
- Si-H: O=C(O)CCO[SiH2] + hydrogen atom ([H]), 92.2

O=C(O)CO[SiH3]:

- C-O: O=[C]CO[SiH3] + hydroxyl radical ([OH]), 108.6
- C-C: O=[C]O + [CH2]O[SiH3], 87.6
- C-O: [CH2]C(=O)O + [O][SiH3], 89.6
- O-Si: [O]CC(=O)O + [SiH3], 112.9
- O-H: [O]C(=O)CO[SiH3] + hydrogen atom ([H]), 111.0
- C-H: O=C(O)[CH]O[SiH3] + hydrogen atom ([H]), 84.2
- Si-H: O=C(O)CO[SiH2] + hydrogen atom ([H]), 91.8

O=C(O)C[SiH2]OCCCO:

- C-O: O=[C]C[SiH2]OCCCO + hydroxyl radical ([OH]), 110.3
- C-C: O=[C]O + [CH2][SiH2]OCCCO, 94.6
- C-Si: [CH2]C(=O)O + OCCCO[SiH2], 90.4
- O-Si: O=C(O)C[SiH2] + [O]CCCO, 119.6
- C-O: [O][SiH2]CC(=O)O + [CH2]CCO, 102.1
- C-C: [CH2]O[SiH2]CC(=O)O + [CH2]CO, 92.0
- C-C: [CH2]CO[SiH2]CC(=O)O + [CH2]O, 90.6
- C-O: [CH2]CCO[SiH2]CC(=O)O + hydroxyl radical ([OH]), 97.8
- O-H: [O]C(=O)C[SiH2]OCCCO + hydrogen atom ([H]), 110.4
- C-H: O=C(O)[CH][SiH2]OCCCO + hydrogen atom ([H]), 99.2
- Si-H: O=C(O)C[SiH]OCCCO + hydrogen atom ([H]), 93.9
- C-H: O=C(O)C[SiH2]O[CH]CCO + hydrogen atom ([H]), 96.0
- C-H: O=C(O)C[SiH2]OC[CH]CO + hydrogen atom ([H]), 99.9
- C-H: O=C(O)C[SiH2]OCC[CH]O + hydrogen atom ([H]), 94.7
- O-H: [O]CCCO[SiH2]CC(=O)O + hydrogen atom ([H]), 107.7

O=C(O)[SiH2]OCS:

- C-O: O=[C][SiH2]OCS + hydroxyl radical ([OH]), 102.1
- C-Si: O=[C]O + [SiH2]OCS, 84.8
- O-Si: O=C(O)[SiH2] + [O]CS, 113.0
- C-O: [O][SiH2]C(=O)O + [CH2]S, 92.0
- C-S: [CH2]O[SiH2]C(=O)O + sulfanyl radical ([SH]), 73.3
- O-H: [O]C(=O)[SiH2]OCS + hydrogen atom ([H]), 91.3
- Si-H: O=C(O)[SiH]OCS + hydrogen atom ([H]), 91.4
- C-H: O=C(O)[SiH2]O[CH]S + hydrogen atom ([H]), 93.2
- S-H: O=C(O)[SiH2]OC[S] + hydrogen atom ([H]), 88.1